# Conformers (computed, isolated molecules, atoms numbered as in the SMILES, hydrogens last, ±0.1 kcal/mol)

## OCc1ccccc1/C=N/O

conformer: shape | ΔE (kcal/mol)
- 1: H12-O1-C2-C3 -74°; O1-C2-C3-C4 -107°; C7-C8-C9-N10 162°; C9-N10-O11-H20 179°; hydrogen bond O1-H···N10 2.01 Å | 0.00
- 2: H12-O1-C2-C3 -179°; O1-C2-C3-C4 0°; C7-C8-C9-N10 -179°; C9-N10-O11-H20 180° | 2.38
- 3: H12-O1-C2-C3 179°; O1-C2-C3-C4 -111°; C7-C8-C9-N10 -9°; C9-N10-O11-H20 -179° | 3.31

## OCc1ccccc1/C=N\O

- 1: H12-O1-C2-C3 -64°; O1-C2-C3-C4 -73°; C7-C8-C9-N10 120°; C9-N10-O11-H20 -176°; hydrogen bond O1-H···O11 2.10 Å | 0.00
- 2: H12-O1-C2-C3 -51°; O1-C2-C3-C4 119°; C7-C8-C9-N10 -21°; C9-N10-O11-H20 -177° | 1.31
- 3: H12-O1-C2-C3 -179°; O1-C2-C3-C4 3°; C7-C8-C9-N10 -35°; C9-N10-O11-H20 -177° | 2.21

## OCc1ccccc1NO

- 1: H11-O1-C2-C3 -57°; O1-C2-C3-C4 121°; C7-C8-N9-O10 -20°; C8-N9-O10-H19 121°; hydrogen bond N9-H···O1 2.14 Å | 0.00
- 2: H11-O1-C2-C3 176°; O1-C2-C3-C4 121°; C7-C8-N9-O10 -17°; C8-N9-O10-H19 120°; hydrogen bond N9-H···O1 2.13 Å | 1.34
- 3: H11-O1-C2-C3 46°; O1-C2-C3-C4 -134°; C7-C8-N9-O10 -138°; C8-N9-O10-H19 -99°; hydrogen bond O10-H···O1 2.00 Å | 1.98
- 4: H11-O1-C2-C3 -49°; O1-C2-C3-C4 127°; C7-C8-N9-O10 42°; C8-N9-O10-H19 -124° | 2.48

## OCc1ccccc1O[C@H]1C[C@H]2CCNCC[C@H]21

- 1: H19-O1-C2-C3 -60°; O1-C2-C3-C4 -118°; C7-C8-O9-C10 0°; C8-O9-C10-C11 178° | 0.00
- 2: H19-O1-C2-C3 -60°; O1-C2-C3-C4 -118°; C7-C8-O9-C10 -2°; C8-O9-C10-C11 177° | 0.10
- 3: H19-O1-C2-C3 -59°; O1-C2-C3-C4 -120°; C7-C8-O9-C10 3°; C8-O9-C10-C11 180° | 0.13
- 4: H19-O1-C2-C3 61°; O1-C2-C3-C4 121°; C7-C8-O9-C10 0°; C8-O9-C10-C11 176° | 1.74
- 5: H19-O1-C2-C3 -61°; O1-C2-C3-C4 -119°; C7-C8-O9-C10 2°; C8-O9-C10-C11 -179° | 1.85